Reaction enthalpies from bond strengths, computed (gas phase, 298.15 K, bond dissociation enthalpies in kJ/mol, ±2 kJ/mol)

Cc1nc(CN)cs1 + O → CO + NCc1cscn1; broken C-C in Cc1nc(CN)cs1 436.3, O-H in O 496.4; formed C-O in CO 384.1, C-H in NCc1cscn1 466.0; ΔH 932.7 - 850.1 = 82.6 kJ/mol